A relaxed molecule, computed positions (Å). Atoms in the order of the SMILES, hydrogens last

# COc1ccc([C@@H]2C=C[C@H]([S@](C)=O)C=C2)cc1

atom x y z
C1 -3.382 0.392 -4.355
O2 -2.266 0.992 -3.726
C3 -1.793 0.385 -2.606
C4 -2.338 -0.762 -2.041
C5 -1.760 -1.297 -0.888
C6 -0.655 -0.712 -0.289
C7 -0.051 -1.291 0.976
C8 -0.380 -0.437 2.169
C9 0.520 -0.018 3.060
C10 1.969 -0.355 2.963
S11 2.998 1.166 3.158
C12 2.551 1.970 1.618
O13 4.409 0.733 3.018
C14 2.336 -1.098 1.725
C15 1.429 -1.509 0.837
C16 -0.124 0.444 -0.872
C17 -0.680 0.988 -2.014
H18 -3.154 -0.626 -4.675
H19 -4.247 0.378 -3.692
H20 -3.601 1.004 -5.224
H21 -3.195 -1.249 -2.479
H22 -2.188 -2.193 -0.456
H23 -0.527 -2.268 1.124
H24 -1.422 -0.168 2.294
H25 0.205 0.586 3.903
H26 2.296 -0.912 3.849
H27 1.479 2.157 1.605
H28 2.853 1.333 0.789
H29 3.100 2.907 1.595
H30 3.390 -1.291 1.573
H31 1.755 -2.045 -0.048
H32 0.741 0.916 -0.425
H33 -0.269 1.877 -2.471